## Bond lengths and angles, computed (isolated molecules, atoms numbered as in the SMILES, hydrogens last)

### C[C@H](C1CCCCC1)[C@@H]1C[C@H](CN)[C@@H](NCCN)CN1

| bond | length (Å) |
| --- | --- |
| C1-C2 | 1.530 |
| C2-C3 | 1.537 |
| C3-C4 | 1.528 |
| C4-C5 | 1.537 |
| C5-C6 | 1.535 |
| C6-C7 | 1.521 |
| C7-C8 | 1.534 |
| C2-C9 | 1.535 |
| C9-C10 | 1.521 |
| C10-C11 | 1.530 |
| C11-C12 | 1.526 |
| C12-N13 | 1.462 |
| C11-C14 | 1.530 |
| C14-N15 | 1.462 |
| N15-C16 | 1.456 |
| C16-C17 | 1.522 |
| C17-N18 | 1.458 |
| C14-C19 | 1.529 |
| C19-N20 | 1.453 |
| C8-C3 | 1.544 |
| N20-C9 | 1.462 |

| angle | value (degrees) |
| --- | --- |
| C1-C2-C3 | 110.4 |
| C1-C2-C9 | 111.8 |
| C3-C2-C9 | 113.7 |
| C2-C3-C4 | 114.9 |
| C2-C3-C8 | 110.3 |
| C4-C3-C8 | 108.8 |
| C3-C4-C5 | 110.9 |
| C4-C5-C6 | 112.2 |
| C5-C6-C7 | 109.8 |
| C6-C7-C8 | 110.2 |
| C7-C8-C3 | 113.0 |
| C2-C9-C10 | 114.3 |
| C2-C9-N20 | 109.8 |
| C10-C9-N20 | 108.0 |

### NC(=O)COC(=O)CB(O)O

| bond | length (Å) |
| --- | --- |
| N1-C2 | 1.350 |
| C2=O3 | 1.217 |
| C2-C4 | 1.522 |
| C4-O5 | 1.410 |
| O5-C6 | 1.364 |
| C6=O7 | 1.204 |
| C6-C8 | 1.484 |
| C8-B9 | 1.596 |
| B9-O10 | 1.364 |
| B9-O11 | 1.348 |

| angle | value (degrees) |
| --- | --- |
| N1-C2-O3 | 122.8 |
| N1-C2-C4 | 114.8 |
| O3-C2-C4 | 122.3 |
| C2-C4-O5 | 110.4 |
| C4-O5-C6 | 113.6 |
| O5-C6-O7 | 121.7 |
| O5-C6-C8 | 110.9 |
| O7-C6-C8 | 127.3 |
| C6-C8-B9 | 113.0 |
| C8-B9-O10 | 114.9 |
| C8-B9-O11 | 126.0 |
| O10-B9-O11 | 119.1 |

### O=C([C@H]1CCN1)n1ccc2cc3cnccc3cc21

| bond | length (Å) |
| --- | --- |
| O1=C2 | 1.212 |
| C2-C3 | 1.518 |
| C3-C4 | 1.551 |
| C4-C5 | 1.540 |
| C5-N6 | 1.484 |
| C2-N7 | 1.386 |
| N7:C8 | 1.404 |
| C8:C9 | 1.351 |
| C9:C10 | 1.444 |
| C10:C11 | 1.376 |
| C11:C12 | 1.408 |
| C12:C13 | 1.422 |
| C13:N14 | 1.309 |
| N14:C15 | 1.365 |
| C15:C16 | 1.367 |
| C16:C17 | 1.418 |
| C17:C18 | 1.412 |
| C18:C19 | 1.374 |
| N6-C3 | 1.466 |
| C19:N7 | 1.403 |
| C19:C10 | 1.427 |
| C17:C12 | 1.421 |

| angle | value (degrees) |
| --- | --- |
| O1-C2-C3 | 122.4 |
| O1-C2-N7 | 121.7 |
| C3-C2-N7 | 115.9 |
| C2-C3-C4 | 112.7 |
| C2-C3-N6 | 112.8 |
| C4-C3-N6 | 89.4 |
| C3-C4-C5 | 85.5 |
| C4-C5-N6 | 89.1 |
| C5-N6-C3 | 90.6 |
| C2-N7-C8 | 125.8 |
| C2-N7-C19 | 126.1 |
| C8-N7-C19 | 108.1 |
| N7-C8-C9 | 110.4 |
| C8-C9-C10 | 107.5 |